**Calculated reaction enthalpies from bond strengths (gas phase, 298.15 K, bond dissociation enthalpies in kJ/mol, ±2 kJ/mol)**

CCCC(OC(C)=O)C(=O)NCC(N)=O + [H][H] → CCCC(O)C(=O)NCC(N)=O + CC=O: ΔH 30 kJ/mol
  broken: O-C in CCCC(OC(C)=O)C(=O)NCC(N)=O 410, H-H in [H][H] 435
  formed: O-H in CCCC(O)C(=O)NCC(N)=O 442, C-H in CC=O 373

CC(=O)NCOCOCB(O)O + C → CCOCNC(C)=O + OCB(O)O: ΔH -3 kJ/mol
  broken: C-O in CC(=O)NCOCOCB(O)O 362, C-H in C 438
  formed: C-C in CCOCNC(C)=O 373, O-H in OCB(O)O 430